**Computed bonds broken and formed (gas phase, 298.15 K, bond dissociation enthalpies in kJ/mol, ±2 kJ/mol)**

O=Cc1cc(Cl)no1 + ClCl (chlorine) → Cl (hydrogen chloride) + O=Cc1onc(Cl)c1Cl
Broken: H-C in O=Cc1cc(Cl)no1 518, Cl-Cl in ClCl (chlorine) 242
Formed: H-Cl in Cl (hydrogen chloride) 431, C-Cl in O=Cc1onc(Cl)c1Cl 424
ΔH = 760 - 855 = -95 kJ/mol

O=Cc1cc(F)no1 + CCl (chloromethane) → CC=O (acetaldehyde) + Fc1cc(Cl)on1
Broken: C-C in O=Cc1cc(F)no1 426, C-Cl in CCl (chloromethane) 350
Formed: C-C in CC=O (acetaldehyde) 353, C-Cl in Fc1cc(Cl)on1 416
ΔH = 776 - 769 = 7 kJ/mol